**Conformers, calculated (isolated molecules, atoms numbered as in the SMILES, hydrogens last, machine-learned potential, ±0.1 kcal/mol)**

C=C[C@@H]1N[C@H]1[SiH3]

| conformer | shape | energy above the lowest (kcal/mol) |
| --- | --- | --- |
| 1 | C1-C2-C3-N4 -149° | 0.00 |
| 2 | C1-C2-C3-N4 -13° | 1.44 |

C=C[C@@H]1N[C@@H]1c1ccc(C)cc1

| conformer | shape | energy above the lowest (kcal/mol) |
| --- | --- | --- |
| 1 | C1-C2-C3-N4 -147°; N4-C5-C6-C7 -176° | 0.00 |
| 2 | C1-C2-C3-N4 -10°; N4-C5-C6-C7 3° | 0.43 |
| 3 | C1-C2-C3-N4 -136°; N4-C5-C6-C7 30° | 1.17 |
| 4 | C1-C2-C3-N4 119°; N4-C5-C6-C7 161° | 4.10 |

C=C[C@@H]1N[C@H]1c1ccc(Cl)cc1

| conformer | shape | energy above the lowest (kcal/mol) |
| --- | --- | --- |
| 1 | C1-C2-C3-N4 -5°; N4-C5-C6-C7 -168° | 0.00 |
| 2 | C1-C2-C3-N4 97°; N4-C5-C6-C7 -167° | 0.93 |
| 3 | C1-C2-C3-N4 -148°; N4-C5-C6-C7 -50° | 1.57 |
| 4 | C1-C2-C3-N4 -148°; N4-C5-C6-C7 106° | 1.60 |
| 5 | C1-C2-C3-N4 -5°; N4-C5-C6-C7 -73° | 1.86 |

C=C[C@@H]1N[C@@H]1c1ccc(F)cc1

| conformer | shape | energy above the lowest (kcal/mol) |
| --- | --- | --- |
| 1 | C1-C2-C3-N4 -146°; N4-C5-C6-C7 -175° | 0.00 |
| 2 | C1-C2-C3-N4 -11°; N4-C5-C6-C7 2° | 0.33 |
| 3 | C1-C2-C3-N4 -138°; N4-C5-C6-C7 -144° | 1.54 |
| 4 | C1-C2-C3-N4 -8°; N4-C5-C6-C7 31° | 3.06 |

C=C[C@@H]1N[C@H]1c1ccc(F)cc1

| conformer | shape | energy above the lowest (kcal/mol) |
| --- | --- | --- |
| 1 | C1-C2-C3-N4 -6°; N4-C5-C6-C7 14° | 0.00 |
| 2 | C1-C2-C3-N4 69°; N4-C5-C6-C7 12° | 1.27 |
| 3 | C1-C2-C3-N4 -148°; N4-C5-C6-C7 105° | 1.45 |
| 4 | C1-C2-C3-N4 -5°; N4-C5-C6-C7 108° | 1.71 |

C=C[C@@H]1N[C@@H]1c1ccco1

| conformer | shape | energy above the lowest (kcal/mol) |
| --- | --- | --- |
| 1 | C1-C2-C3-N4 -145°; N4-C5-C6-C7 7° | 0.00 |
| 2 | C1-C2-C3-N4 -7°; N4-C5-C6-C7 6° | 0.38 |
| 3 | C1-C2-C3-N4 -152°; N4-C5-C6-C7 -107° | 1.59 |
| 4 | C1-C2-C3-N4 -6°; N4-C5-C6-C7 23° | 1.97 |
| 5 | C1-C2-C3-N4 113°; N4-C5-C6-C7 164° | 2.71 |